**Computed geometry (gas phase, Å, at the energy minimum)**

N=C/C=C\c1ccncc1, C8H8N2

18
N=C/C=C\c1ccncc1
H 1.6070 0.2440 -0.7120
C 0.0803 1.4221 1.5655
C 1.2203 0.6216 2.0134
C -1.6458 -0.6220 -0.9417
H -1.5700 1.7912 0.3492
H -2.3236 -2.2003 -2.2280
H 1.7341 -1.6079 -2.3412
H -2.6375 -0.3777 -0.5862
N 2.0329 0.9488 2.9447
C -1.4698 -1.6442 -1.8636
C 0.7786 -1.3200 -1.9225
H -0.1622 2.2788 2.1845
C 0.7098 -0.2871 -0.9955
H 1.3755 -0.3422 1.5368
H 1.7875 1.8673 3.3181
N -0.2818 -2.0040 -2.3574
C -0.5311 0.0730 -0.4704
C -0.7044 1.1585 0.5064

Rotational constants (GHz): 3.329, 0.762, 0.656

NC(=O)/C=C/C=N\C(F)(F)F, C5H5F3N2O

16
NC(=O)/C=C/C=N\C(F)(F)F
H -0.1601 -0.9222 2.0858
H 0.2967 0.9621 -0.3768
H -0.8837 -2.2152 -3.5550
F -0.2007 2.7900 1.2313
F 1.0735 3.0452 2.9395
C 0.1066 0.0293 1.6315
C -0.3416 -1.0225 -0.5013
H -0.6041 -1.9333 0.0252
N 0.4271 0.9528 2.4552
O -0.1524 -0.0057 -2.6405
N -0.8242 -2.1643 -2.5545
C 0.0427 0.0674 0.1732
C -0.4210 -0.9961 -1.9911
C 0.7873 2.2260 1.9381
H -1.0134 -2.9817 -2.0089
F 1.8673 2.1681 1.1481

Rotational constants (GHz): 3.015, 0.461, 0.430

NC(=O)/C=C\C=N/C(F)(F)F, C5H5F3N2O

16
NC(=O)/C=C\C=N/C(F)(F)F
O 2.2740 1.0040 -0.2597
F -1.7664 -1.9617 1.8295
H 0.7636 0.8525 1.2991
H 1.6375 0.5205 -3.3138
N -0.8209 0.0879 2.2709
C 0.3724 -0.1187 -1.2052
C -0.1307 0.2523 1.2043
F -2.9310 -0.1898 1.4076
C -1.9979 -0.7007 2.2269
H 0.0382 -0.5466 -2.1427
H 3.0082 1.3050 -2.6092
H -1.3349 -0.8363 -0.2689
F -2.5344 -0.7659 3.4366
N 2.1635 0.7740 -2.5007
C -0.4182 -0.2823 -0.1321
C 1.6769 0.6059 -1.2428

Rotational constants (GHz): 3.361, 0.456, 0.433

NC(=O)/C=C/C=N/CC(=O)O, C6H8N2O3

19
NC(=O)/C=C/C=N/CC(=O)O
C 2.6339 -0.1272 1.0503
C -3.0409 0.5658 -1.1465
C -0.6862 0.2875 -0.5226
O 3.6871 -1.3863 -0.7156
H -4.4752 0.5231 0.3475
H 3.1399 0.8314 1.1858
C -1.9611 0.3979 -0.1331
N -4.2942 0.6554 -0.6279
O 4.5161 -1.5690 1.3429
H -0.4441 0.3203 -1.5770
C 0.3990 0.1288 0.4299
N 1.6084 0.0284 0.0402
H 2.9239 -0.9184 -1.0941
H 0.1370 0.1012 1.4922
H -5.0660 0.7216 -1.2657
H -2.2241 0.3702 0.9183
C 3.7048 -1.1076 0.5925
H 2.2574 -0.4536 2.0217
O -2.8159 0.6305 -2.3388

Rotational constants (GHz): 4.373, 0.313, 0.298

NC(=O)/C=C\C=N/CC(=O)O, C6H8N2O3

19
NC(=O)/C=C\C=N/CC(=O)O
N -0.6090 1.2864 -0.8811
H 1.1369 -2.3709 1.1076
C -0.3038 0.6267 0.1715
C -0.7936 1.7319 -3.2769
H -0.5360 1.0700 1.1297
N 0.8695 -1.9290 3.5803
O -1.3514 2.8496 -2.8102
O -0.6647 1.5004 -4.4467
H 1.2502 -2.8112 3.3006
C 0.4597 -0.9952 2.6824
H 0.7481 -1.7315 4.5565
H 0.5603 -1.1315 -0.7866
H -1.3268 2.7733 -1.8375
C 0.6708 -1.4055 1.2636
H 0.7413 0.5943 -2.3636
C 0.3374 -0.6910 0.1761
O -0.0251 0.0663 3.0275
C -0.3259 0.7562 -2.2039
H -0.8381 -0.1894 -2.3892

Rotational constants (GHz): 4.437, 0.359, 0.333